Bonds broken and formed (calculated, gas phase, 298.15 K, bond dissociation enthalpies in kJ/mol, ±2 kJ/mol)

O=C1OCC1Cc1ccccc1 + hydrogen chloride, Cl → O=C1OCC1Cl + toluene, Cc1ccccc1; broken C-C in O=C1OCC1Cc1ccccc1 328.0, Cl-H in hydrogen chloride, Cl 431.1; formed C-Cl in O=C1OCC1Cl 333.2, C-H in toluene, Cc1ccccc1 374.7; ΔH 759.1 - 707.9 = 51.2 kJ/mol

O=C1OCC1F + water, O → O=C1OCC1O + hydrogen fluoride, F; broken C-F in O=C1OCC1F 448.2, O-H in water, O 496.4; formed C-O in O=C1OCC1O 386.0, F-H in hydrogen fluoride, F 570.3; ΔH 944.6 - 956.3 = -11.7 kJ/mol